Bond strengths (computed, isolated molecules, 298.15 K, ±0.019 eV)

**CC(=O)CC(N)=S**

{"bond": "C-N", "radicals_formed": "CC(=O)C[C]=S + [NH2]", "bond_dissociation_enthalpy_ev": 4.364}
{"bond": "N-H", "radicals_formed": "CC(=O)CC([NH])=S + [H]", "bond_dissociation_enthalpy_ev": 4.241}
{"bond": "C-H", "radicals_formed": "[CH2]C(=O)CC(N)=S + [H]", "bond_dissociation_enthalpy_ev": 4.166}
{"bond": "C-C", "radicals_formed": "[CH3] + NC(=S)C[C]=O", "bond_dissociation_enthalpy_ev": 3.746}
{"bond": "C-H", "radicals_formed": "CC(=O)[CH]C(N)=S + [H]", "bond_dissociation_enthalpy_ev": 3.658}
{"bond": "C-C", "radicals_formed": "[CH2]C(C)=O + N[C]=S", "bond_dissociation_enthalpy_ev": 3.493}
{"bond": "C-C", "radicals_formed": "C[C]=O + [CH2]C(N)=S", "bond_dissociation_enthalpy_ev": 3.262}

**CC(=O)NCC(N)=S**

{"bond": "N-H", "radicals_formed": "CC(=O)[N]CC(N)=S + [H]", "bond_dissociation_enthalpy_ev": 4.722}
{"bond": "C-N", "radicals_formed": "CC(=O)NC[C]=S + [NH2]", "bond_dissociation_enthalpy_ev": 4.434}
{"bond": "C-H", "radicals_formed": "[CH2]C(=O)NCC(N)=S + [H]", "bond_dissociation_enthalpy_ev": 4.272}
{"bond": "N-H", "radicals_formed": "CC(=O)NCC([NH])=S + [H]", "bond_dissociation_enthalpy_ev": 4.268}
{"bond": "C-N", "radicals_formed": "C[C]=O + [NH]CC(N)=S", "bond_dissociation_enthalpy_ev": 4.176}
{"bond": "C-C", "radicals_formed": "[CH3] + NC(=S)CN[C]=O", "bond_dissociation_enthalpy_ev": 3.943}
{"bond": "C-N", "radicals_formed": "CC([NH])=O + [CH2]C(N)=S", "bond_dissociation_enthalpy_ev": 3.870}
{"bond": "C-H", "radicals_formed": "CC(=O)N[CH]C(N)=S + [H]", "bond_dissociation_enthalpy_ev": 3.810}
{"bond": "C-C", "radicals_formed": "[CH2]NC(C)=O + N[C]=S", "bond_dissociation_enthalpy_ev": 3.547}

**CC(=O)OCC(N)=S**

{"bond": "C-N", "radicals_formed": "CC(=O)OC[C]=S + [NH2]", "bond_dissociation_enthalpy_ev": 4.283}
{"bond": "C-H", "radicals_formed": "[CH2]C(=O)OCC(N)=S + [H]", "bond_dissociation_enthalpy_ev": 4.274}
{"bond": "N-H", "radicals_formed": "CC(=O)OCC([NH])=S + [H]", "bond_dissociation_enthalpy_ev": 4.226}
{"bond": "C-O", "radicals_formed": "C[C]=O + NC(=S)C[O]", "bond_dissociation_enthalpy_ev": 4.202}
{"bond": "C-C", "radicals_formed": "[CH3] + NC(=S)CO[C]=O", "bond_dissociation_enthalpy_ev": 4.117}
{"bond": "C-H", "radicals_formed": "CC(=O)O[CH]C(N)=S + [H]", "bond_dissociation_enthalpy_ev": 3.742}
{"bond": "C-C", "radicals_formed": "[CH2]OC(C)=O + N[C]=S", "bond_dissociation_enthalpy_ev": 3.647}
{"bond": "C-O", "radicals_formed": "CC([O])=O + [CH2]C(N)=S", "bond_dissociation_enthalpy_ev": 3.417}

**CCCC(N)=S**

{"bond": "C-H", "radicals_formed": "[CH2]CCC(N)=S + [H]", "bond_dissociation_enthalpy_ev": 4.386}
{"bond": "C-H", "radicals_formed": "C[CH]CC(N)=S + [H]", "bond_dissociation_enthalpy_ev": 4.276}
{"bond": "C-N", "radicals_formed": "CCC[C]=S + [NH2]", "bond_dissociation_enthalpy_ev": 4.248}
{"bond": "N-H", "radicals_formed": "CCCC([NH])=S + [H]", "bond_dissociation_enthalpy_ev": 4.114}
{"bond": "C-C", "radicals_formed": "[CH3] + [CH2]CC(N)=S", "bond_dissociation_enthalpy_ev": 3.883}
{"bond": "C-H", "radicals_formed": "CC[CH]C(N)=S + [H]", "bond_dissociation_enthalpy_ev": 3.833}
{"bond": "C-C", "radicals_formed": "[CH2]CC + N[C]=S", "bond_dissociation_enthalpy_ev": 3.672}
{"bond": "C-C", "radicals_formed": "[CH2]C + [CH2]C(N)=S", "bond_dissociation_enthalpy_ev": 3.433}

**CN(C)CC(N)=S**

{"bond": "C-N", "radicals_formed": "CN(C)C[C]=S + [NH2]", "bond_dissociation_enthalpy_ev": 4.389}
{"bond": "N-H", "radicals_formed": "CN(C)CC([NH])=S + [H]", "bond_dissociation_enthalpy_ev": 4.154}
{"bond": "C-H", "radicals_formed": "[CH2]N(C)CC(N)=S + [H]", "bond_dissociation_enthalpy_ev": 4.029}
{"bond": "C-H", "radicals_formed": "CN(C)[CH]C(N)=S + [H]", "bond_dissociation_enthalpy_ev": 3.626}
{"bond": "C-C", "radicals_formed": "[CH2]N(C)C + N[C]=S", "bond_dissociation_enthalpy_ev": 3.458}
{"bond": "C-N", "radicals_formed": "[CH3] + C[N]CC(N)=S", "bond_dissociation_enthalpy_ev": 3.388}
{"bond": "C-N", "radicals_formed": "C[N]C + [CH2]C(N)=S", "bond_dissociation_enthalpy_ev": 3.166}

**N#CCC(N)=S**

{"bond": "C-C", "radicals_formed": "[C]#N + [CH2]C(N)=S", "bond_dissociation_enthalpy_ev": 4.758}
{"bond": "C-N", "radicals_formed": "N#CC[C]=S + [NH2]", "bond_dissociation_enthalpy_ev": 4.422}
{"bond": "N-H", "radicals_formed": "N#CCC([NH])=S + [H]", "bond_dissociation_enthalpy_ev": 4.232}
{"bond": "C-H", "radicals_formed": "N#C[CH]C(N)=S + [H]", "bond_dissociation_enthalpy_ev": 3.708}
{"bond": "C-C", "radicals_formed": "[CH2]C#N + N[C]=S", "bond_dissociation_enthalpy_ev": 3.335}

**NC(=S)CC1CC1**

{"bond": "C-H", "radicals_formed": "NC(=S)CC1[CH]C1 + [H]", "bond_dissociation_enthalpy_ev": 4.713}
{"bond": "C-H", "radicals_formed": "NC(=S)C[C]1CC1 + [H]", "bond_dissociation_enthalpy_ev": 4.613}
{"bond": "C-N", "radicals_formed": "[NH2] + S=[C]CC1CC1", "bond_dissociation_enthalpy_ev": 4.300}
{"bond": "N-H", "radicals_formed": "[NH]C(=S)CC1CC1 + [H]", "bond_dissociation_enthalpy_ev": 4.138}
{"bond": "C-C", "radicals_formed": "[CH2]C(N)=S + [CH]1CC1", "bond_dissociation_enthalpy_ev": 3.883}
{"bond": "C-H", "radicals_formed": "NC(=S)[CH]C1CC1 + [H]", "bond_dissociation_enthalpy_ev": 3.774}
{"bond": "C-C", "radicals_formed": "N[C]=S + [CH2]C1CC1", "bond_dissociation_enthalpy_ev": 3.585}

**NC(=S)CC1CCC1**

{"bond": "C-H", "radicals_formed": "NC(=S)CC1[CH]CC1 + [H]", "bond_dissociation_enthalpy_ev": 4.342}
{"bond": "C-H", "radicals_formed": "NC(=S)CC1C[CH]C1 + [H]", "bond_dissociation_enthalpy_ev": 4.340}
{"bond": "C-N", "radicals_formed": "[NH2] + S=[C]CC1CCC1", "bond_dissociation_enthalpy_ev": 4.258}
{"bond": "C-H", "radicals_formed": "NC(=S)C[C]1CCC1 + [H]", "bond_dissociation_enthalpy_ev": 4.242}
{"bond": "N-H", "radicals_formed": "[NH]C(=S)CC1CCC1 + [H]", "bond_dissociation_enthalpy_ev": 4.112}
{"bond": "C-H", "radicals_formed": "NC(=S)[CH]C1CCC1 + [H]", "bond_dissociation_enthalpy_ev": 3.851}
{"bond": "C-C", "radicals_formed": "N[C]=S + [CH2]C1CCC1", "bond_dissociation_enthalpy_ev": 3.654}
{"bond": "C-C", "radicals_formed": "[CH2]C(N)=S + [CH]1CCC1", "bond_dissociation_enthalpy_ev": 3.517}